Geometry (computed, gas phase, Å, at the energy minimum):

NCC[C@@H](Cl)CCl, C4H9Cl2N

16
C4H9Cl2N
H 1.798 -1.847 0.283
C -2.166 0.396 0.541
H 1.879 -0.422 -1.650
H 1.858 0.951 -0.550
C -0.658 0.525 0.505
Cl -2.644 -1.319 0.690
H -0.213 0.096 1.398
C 1.499 -0.069 -0.686
H 2.956 -0.750 0.584
H -0.377 -1.096 -0.828
H -2.579 0.914 1.400
N 1.961 -0.863 0.451
C -0.020 -0.067 -0.735
H -0.366 0.480 -1.615
H -2.615 0.781 -0.371
Cl -0.313 2.290 0.584

Rotational constants (GHz): 1.897, 1.147, 0.788

CC(=O)O[C@@H](Cc1ccc(F)cc1)c1cccs1, C14H13FO2S

31
C14H13FO2S
H -0.475 -0.079 1.462
H 0.837 3.268 3.684
C 1.699 -1.396 0.640
H -0.080 4.244 2.546
C -0.682 -1.736 -2.968
C 0.130 0.605 0.867
H -0.046 1.714 -0.959
C -0.555 2.179 2.490
C -0.146 3.409 3.241
H -0.884 3.626 4.005
H 4.627 -0.614 -0.804
C -0.317 -0.603 -2.250
F -2.193 -3.505 -3.286
C -0.666 1.040 -0.366
H -0.093 -2.097 -3.797
C 2.979 -1.737 0.122
O 0.431 1.767 1.668
C -2.625 -1.991 -1.545
H -1.541 1.591 -0.022
H -2.851 -0.511 -0.012
H -3.518 -2.544 -1.292
H 1.005 -2.104 1.068
C -2.243 -0.855 -0.840
H 0.586 -0.070 -2.519
C -1.832 -2.408 -2.598
O -1.620 1.622 2.584
C 1.418 -0.063 0.529
C -1.091 -0.148 -1.183
S 2.718 0.783 -0.215
H 3.388 -2.735 0.124
C 3.640 -0.652 -0.374

Rotational constants (GHz): 0.509, 0.265, 0.193